Reaction enthalpies from bond strengths (computed, isolated molecules, 298.15 K, bond dissociation enthalpies in kcal/mol, machine-learned potential, ±0.5 kcal/mol)

C=CCCCCCCO + water (O) -> C=CCCCCCO + methanol (CO): ΔH 15.3 kcal/mol
  broken: C-C in C=CCCCCCCO 86.7, O-H in water (O) 118.6
  formed: C-O in C=CCCCCCO 94.0, C-H in methanol (CO) 96.0

C=CCCCCS + water (O) -> vinyl alcohol (C=CO) + CCCCS: ΔH 7.6 kcal/mol
  broken: C-C in C=CCCCCS 100.1, O-H in water (O) 118.6
  formed: C-O in vinyl alcohol (C=CO) 109.7, C-H in CCCCS 101.4